Calculated positions (Å), relaxed molecules. Atoms in the order of the SMILES, hydrogens last

## C=C[C@@H]1CC[C@H](SC)C1=O

22
C=C[C@@H]1CC[C@H](SC)C1=O
C -0.01 1.06 -2.90
C 0.84 0.57 -2.00
C 0.55 -0.56 -1.07
C -0.90 -1.04 -0.94
C -0.95 -1.67 0.46
C -0.09 -0.75 1.32
S -1.07 0.72 1.75
C 0.14 1.65 2.70
C 0.99 -0.28 0.36
O 2.05 0.21 0.68
H 0.27 1.89 -3.53
H -1.01 0.65 -3.03
H 1.82 1.01 -1.89
H 1.18 -1.41 -1.37
H -1.57 -0.19 -0.99
H -1.18 -1.74 -1.72
H -0.50 -2.67 0.44
H -1.97 -1.77 0.84
H 0.32 -1.20 2.22
H 1.01 1.89 2.09
H -0.36 2.56 3.02
H 0.45 1.08 3.58

Angles: C1–C2–C3 125°, C2–C3–C4 118°, C2–C3–C9 113°, C4–C3–C9 105°, C3–C4–C5 104°, C4–C5–C6 104°, C5–C6–S7 108°, C5–C6–C9 103°, S7–C6–C9 106°, C6–S7–C8 100°, C3–C9–C6 109°, C3–C9–O10 125°, C6–C9–O10 125°

C6 [C@H]: H19, S7, C9 anticlockwise seen from C5

## C=CCCC(=O)/C=C\CCl

21
C=CCCC(=O)/C=C\CCl
C 0.15 -2.74 2.73
C 0.26 -1.59 2.08
C 1.31 -1.30 1.05
C 0.71 -1.02 -0.33
C 0.00 0.31 -0.42
O 0.01 1.12 0.50
C -0.70 0.58 -1.69
C -1.08 1.80 -2.10
C -0.88 3.08 -1.36
Cl -0.72 4.43 -2.51
H 0.84 -3.55 2.55
H -0.63 -2.90 3.46
H -0.44 -0.79 2.28
H 1.90 -0.44 1.35
H 1.98 -2.16 0.98
H 0.01 -1.81 -0.62
H 1.49 -1.01 -1.10
H -0.88 -0.27 -2.34
H -1.58 1.89 -3.06
H -1.74 3.30 -0.73
H 0.00 3.06 -0.73

Angles: C1–C2–C3 124°, C2–C3–C4 112°, C3–C4–C5 114°, C4–C5–O6 122°, C4–C5–C7 116°, O6–C5–C7 122°, C5–C7–C8 124°, C7–C8–C9 126°, C8–C9–Cl10 110°

C7=C8 Z: C5 and C9 on the same side

## NC(=O)C/N=C\CF

15
NC(=O)C/N=C\CF
N 1.20 -1.22 -2.04
C 0.43 -0.12 -2.02
O 0.13 0.53 -3.01
C -0.06 0.31 -0.65
N 0.36 -0.60 0.41
C -0.04 -0.35 1.59
C -0.92 0.79 1.99
F -1.13 0.75 3.36
H 1.39 -1.70 -1.18
H 1.56 -1.55 -2.92
H -1.15 0.38 -0.71
H 0.32 1.32 -0.48
H 0.26 -1.02 2.39
H -0.45 1.75 1.75
H -1.89 0.74 1.50

Angles: N1–C2–O3 124°, N1–C2–C4 116°, O3–C2–C4 120°, C2–C4–N5 113°, C4–N5–C6 117°, N5–C6–C7 126°, C6–C7–F8 109°

N5=C6 Z: C4 and C7 on the same side

## F[C@@H](c1ccccc1)C(F)(F)F

18
F[C@@H](c1ccccc1)C(F)(F)F
F -2.23 -0.90 1.09
C -0.94 -1.24 0.75
C -0.32 -0.19 -0.12
C 0.59 -0.56 -1.11
C 1.20 0.41 -1.90
C 0.88 1.75 -1.72
C -0.03 2.12 -0.74
C -0.63 1.16 0.07
C -0.19 -1.43 2.06
F 1.07 -1.82 1.82
F -0.14 -0.31 2.78
F -0.77 -2.37 2.81
H -0.95 -2.21 0.25
H 0.83 -1.61 -1.25
H 1.90 0.11 -2.67
H 1.34 2.50 -2.34
H -0.28 3.16 -0.60
H -1.34 1.44 0.83

Angles: F1–C2–C3 111°, F1–C2–C9 106°, C3–C2–C9 113°, C2–C3–C4 120°, C2–C3–C8 120°, C4–C3–C8 120°, C3–C4–C5 120°, C4–C5–C6 120°, C5–C6–C7 120°, C6–C7–C8 121°, C3–C8–C7 119°, C2–C9–F10 110°, C2–C9–F11 112°, C2–C9–F12 111°, F10–C9–F11 108°, F10–C9–F12 108°, F11–C9–F12 108°

C2 [C@@H]: H13, C3, C9 clockwise seen from F1

## COC(=O)[C@@H]1C=C1c1ccc(N)cc1

25
COC(=O)[C@@H]1C=C1c1ccc(N)cc1
C -1.51 3.34 2.84
O -1.67 2.91 1.48
C -1.80 1.57 1.35
O -1.78 0.81 2.28
C -1.97 1.20 -0.09
C -2.67 -0.10 -0.41
C -1.38 -0.11 -0.54
C -0.12 -0.73 -0.82
C -0.04 -2.07 -1.23
C 1.18 -2.66 -1.48
C 2.37 -1.93 -1.33
N 3.59 -2.52 -1.64
C 2.29 -0.60 -0.94
C 1.07 -0.01 -0.68
H -2.36 3.04 3.44
H -1.44 4.42 2.79
H -0.60 2.92 3.26
H -2.02 2.04 -0.77
H -3.63 -0.57 -0.42
H -0.95 -2.64 -1.34
H 1.23 -3.70 -1.80
H 4.39 -2.09 -1.19
H 3.61 -3.52 -1.57
H 3.20 -0.02 -0.82
H 1.02 1.03 -0.37

Angles: C1–O2–C3 113°, O2–C3–O4 123°, O2–C3–C5 110°, O4–C3–C5 126°, C3–C5–C6 118°, C3–C5–C7 117°, C6–C5–C7 51°, C5–C6–C7 64°, C5–C7–C6 65°, C5–C7–C8 141°, C6–C7–C8 154°, C7–C8–C9 121°, C7–C8–C14 120°, C9–C8–C14 118°, C8–C9–C10 121°, C9–C10–C11 121°, C10–C11–N12 120°, C10–C11–C13 119°, N12–C11–C13 121°, C11–C13–C14 121°, C8–C14–C13 121°

## CO[C@@](O)(C=O)C[N+](=O)[O-]

17
CO[C@@](O)(C=O)C[N+](=O)[O-]
C -1.23 -1.42 -1.47
O -0.49 -1.30 -0.26
C 0.09 -0.03 -0.05
O 0.78 0.46 -1.14
C -1.06 0.93 0.30
O -1.41 1.77 -0.48
C 1.05 -0.28 1.09
N 1.69 1.00 1.51
O 0.92 1.94 1.72
O 2.89 1.03 1.64
H -1.67 -2.41 -1.45
H -0.58 -1.33 -2.33
H -2.02 -0.67 -1.53
H 0.25 1.18 -1.51
H -1.59 0.73 1.24
H 1.84 -0.95 0.77
H 0.54 -0.67 1.96

Angles: C1–O2–C3 115°, O2–C3–O4 114°, O2–C3–C5 107°, O2–C3–C7 103°, O4–C3–C5 109°, O4–C3–C7 110°, C5–C3–C7 114°, C3–C5–O6 121°, C3–C7–N8 110°, C7–N8–O9 116°, C7–N8–O10 119°, O9–N8–O10 126°